**Reaction energies, calculated (gas phase, 298.15 K, ±3 kJ/mol)**

reaction,type,ΔH (kJ/mol),Gibbs energy of reaction (kJ/mol)
COC(O)CONC1CC1 + chlorine (ClCl) = COC(O)(Cl)CONC1CC1 + hydrogen chloride (Cl),chlorination of a saturated carbon,-136.0,-131.1